# Reaction energies (calculated, isolated molecules, 298.15 K, ±0.6 kcal/mol)

reaction: heat of reaction (kcal/mol)
N#COc1nnco1 + water, O ⇌ NC(=O)Oc1nnco1: -46.8
N#COc1nnco1 + chlorine, ClCl ⇌ N#COc1nnc(Cl)o1 + hydrogen chloride, Cl: -23.5
N#COc1nnco1 + nitric acid, O[N+](=O)[O-] ⇌ N#COc1nnc([N+](=O)[O-])o1 + water, O: -13.1
N#COc1nnns1 + water, O ⇌ NC(=O)Oc1nnns1: -50.1